Computed dissociation curves (isolated molecules, molecules kept rigid in the shapes that they have in contact, zero with the same shapes far apart, from a machine-learned potential, ±0.1 kcal/mol)

C=C(Cl)C1CC1 and ethylene oxide (C1CO1), C···C

{"distance_angstrom": 3.11, "energy_kcal_per_mol": -2.1}
{"distance_angstrom": 3.31, "energy_kcal_per_mol": -3.6}
{"distance_angstrom": 3.51, "energy_kcal_per_mol": -4.0}
{"distance_angstrom": 3.71, "energy_kcal_per_mol": -3.8}
{"distance_angstrom": 3.91, "energy_kcal_per_mol": -3.4}
{"distance_angstrom": 4.21, "energy_kcal_per_mol": -2.7}
{"distance_angstrom": 4.51, "energy_kcal_per_mol": -2.0}
{"distance_angstrom": 5.01, "energy_kcal_per_mol": -1.3}
{"distance_angstrom": 5.51, "energy_kcal_per_mol": -0.8}
{"distance_angstrom": 6.51, "energy_kcal_per_mol": -0.4}
{"distance_angstrom": 7.51, "energy_kcal_per_mol": -0.2}
{"distance_angstrom": 9.51, "energy_kcal_per_mol": -0.1}

cyanide ([C-]#N) and dimethyl sulfide (CSC), N···H

{"distance_angstrom": 1.93, "energy_kcal_per_mol": -7.8}
{"distance_angstrom": 2.13, "energy_kcal_per_mol": -9.6}
{"distance_angstrom": 2.33, "energy_kcal_per_mol": -10.1}
{"distance_angstrom": 2.53, "energy_kcal_per_mol": -9.8}
{"distance_angstrom": 2.73, "energy_kcal_per_mol": -9.2}
{"distance_angstrom": 3.03, "energy_kcal_per_mol": -8.0}
{"distance_angstrom": 3.33, "energy_kcal_per_mol": -6.9}
{"distance_angstrom": 3.83, "energy_kcal_per_mol": -5.2}
{"distance_angstrom": 4.33, "energy_kcal_per_mol": -4.0}
{"distance_angstrom": 5.33, "energy_kcal_per_mol": -2.5}
{"distance_angstrom": 6.33, "energy_kcal_per_mol": -1.6}
{"distance_angstrom": 8.33, "energy_kcal_per_mol": -0.9}

acetone (CC(C)=O) and urea (NC(N)=O), O···H

{"distance_angstrom": 1.61, "energy_kcal_per_mol": -3.7}
{"distance_angstrom": 1.81, "energy_kcal_per_mol": -8.0}
{"distance_angstrom": 2.01, "energy_kcal_per_mol": -9.0}
{"distance_angstrom": 2.21, "energy_kcal_per_mol": -8.5}
{"distance_angstrom": 2.41, "energy_kcal_per_mol": -7.4}
{"distance_angstrom": 2.71, "energy_kcal_per_mol": -5.8}
{"distance_angstrom": 3.01, "energy_kcal_per_mol": -4.4}
{"distance_angstrom": 3.51, "energy_kcal_per_mol": -2.7}
{"distance_angstrom": 4.01, "energy_kcal_per_mol": -1.8}
{"distance_angstrom": 5.01, "energy_kcal_per_mol": -0.8}
{"distance_angstrom": 6.01, "energy_kcal_per_mol": -0.4}
{"distance_angstrom": 8.01, "energy_kcal_per_mol": -0.2}

CN1CCCO1 and methanethiol (CS), N···S

{"distance_angstrom": 2.86, "energy_kcal_per_mol": -2.8}
{"distance_angstrom": 3.06, "energy_kcal_per_mol": -4.2}
{"distance_angstrom": 3.26, "energy_kcal_per_mol": -4.6}
{"distance_angstrom": 3.46, "energy_kcal_per_mol": -4.4}
{"distance_angstrom": 3.66, "energy_kcal_per_mol": -3.9}
{"distance_angstrom": 3.96, "energy_kcal_per_mol": -3.1}
{"distance_angstrom": 4.26, "energy_kcal_per_mol": -2.4}
{"distance_angstrom": 4.76, "energy_kcal_per_mol": -1.5}
{"distance_angstrom": 5.26, "energy_kcal_per_mol": -0.9}
{"distance_angstrom": 6.26, "energy_kcal_per_mol": -0.4}
{"distance_angstrom": 7.26, "energy_kcal_per_mol": -0.2}
{"distance_angstrom": 9.26, "energy_kcal_per_mol": -0.1}

cyclopentane (C1CCCC1) and carbon disulfide (S=C=S), C···S

{"distance_angstrom": 3.41, "energy_kcal_per_mol": -1.1}
{"distance_angstrom": 3.61, "energy_kcal_per_mol": -2.3}
{"distance_angstrom": 3.81, "energy_kcal_per_mol": -2.6}
{"distance_angstrom": 4.01, "energy_kcal_per_mol": -2.5}
{"distance_angstrom": 4.21, "energy_kcal_per_mol": -2.2}
{"distance_angstrom": 4.51, "energy_kcal_per_mol": -1.6}
{"distance_angstrom": 4.81, "energy_kcal_per_mol": -1.2}
{"distance_angstrom": 5.31, "energy_kcal_per_mol": -0.7}
{"distance_angstrom": 5.81, "energy_kcal_per_mol": -0.4}
{"distance_angstrom": 6.81, "energy_kcal_per_mol": -0.2}
{"distance_angstrom": 7.81, "energy_kcal_per_mol": -0.1}
{"distance_angstrom": 9.81, "energy_kcal_per_mol": 0.0}

CCCC1CC1 and pyrrole (c1cc[nH]c1), C···C

{"distance_angstrom": 3.32, "energy_kcal_per_mol": -1.5}
{"distance_angstrom": 3.52, "energy_kcal_per_mol": -3.0}
{"distance_angstrom": 3.72, "energy_kcal_per_mol": -3.4}
{"distance_angstrom": 3.92, "energy_kcal_per_mol": -3.2}
{"distance_angstrom": 4.12, "energy_kcal_per_mol": -2.8}
{"distance_angstrom": 4.42, "energy_kcal_per_mol": -2.1}
{"distance_angstrom": 4.72, "energy_kcal_per_mol": -1.6}
{"distance_angstrom": 5.22, "energy_kcal_per_mol": -0.9}
{"distance_angstrom": 5.72, "energy_kcal_per_mol": -0.5}
{"distance_angstrom": 6.72, "energy_kcal_per_mol": -0.2}
{"distance_angstrom": 7.72, "energy_kcal_per_mol": -0.1}
{"distance_angstrom": 9.72, "energy_kcal_per_mol": 0.0}